Computed positions (Å), relaxed molecules. Atoms in the order of the SMILES, hydrogens last

{"atoms": ["C", "O", "C", "Si", "O", "C", "N", "H", "H", "H", "H", "H", "H", "H", "H", "H", "H", "H"],
 "positions": [[2.444, 0.492, 1.394], [1.12, 0.508, 0.909], [1.012, 1.219, -0.315], [-0.788, 1.172, -0.839], [-1.306, -0.354, -1.109], [-1.491, -1.312, -0.056], [-2.291, -2.415, -0.465], [2.809, 1.509, 1.567], [2.442, -0.054, 2.332], [3.114, -0.005, 0.685], [1.657, 0.765, -1.08], [1.35, 2.258, -0.191], [-0.937, 1.907, -2.108], [-1.591, 1.803, 0.231], [-1.971, -0.818, 0.792], [-0.513, -1.672, 0.259], [-1.859, -2.899, -1.238], [-3.202, -2.102, -0.768]]}

Bonds of each atom but hydrogen, with their lengths:
C1: O2 1.410, H8 1.094, H9 1.085, H10 1.095
O2: C1 1.410, C3 1.420
C3: O2 1.420, Si4 1.875, H11 1.099, H12 1.100
Si4: C3 1.875, O5 1.634, H13 1.474, H14 1.479
O5: Si4 1.634, C6 1.436
C6: O5 1.436, N7 1.423, H15 1.092, H16 1.089
N7: C6 1.423, H17 1.009, H18 1.010

SMILES: COC[SiH2]OCN

{"atoms": ["C", "C", "O", "C", "O", "F", "H", "H", "H", "H", "H", "H", "H"],
 "positions": [[-0.917, 1.097, -0.531], [0.291, 0.424, 0.077], [1.297, 0.142, -0.888], [-0.05, -0.873, 0.795], [1.066, -1.5, 1.275], [-0.687, -1.698, -0.136], [-1.658, 1.325, 0.235], [-1.385, 0.446, -1.268], [-0.621, 2.025, -1.015], [0.769, 1.079, 0.806], [0.884, -0.374, -1.587], [-0.749, -0.734, 1.616], [1.762, -1.36, 0.62]]}

Bonds of each atom but hydrogen, with their lengths:
C1: C2 1.511, H7 1.090, H8 1.089, H9 1.088
C2: C1 1.511, O3 1.422, C4 1.521, H10 1.090
O3: C2 1.422, H11 0.962
C4: C2 1.521, O5 1.367, F6 1.398, H12 1.087
O5: C4 1.367, H13 0.966
F6: C4 1.398

SMILES: C[C@H](O)[C@H](O)F

{"atoms": ["C", "C", "C", "C", "C", "C", "C", "C", "C", "C", "O", "H", "H", "H", "H", "H", "H", "H", "H", "H", "H"],
 "positions": [[0.068, 1.662, 2.384], [-0.54, 0.511, 2.104], [-1.047, 0.565, 0.68], [-0.25, -0.326, -0.245], [1.118, -0.111, -0.426], [1.854, -0.929, -1.271], [1.236, -1.983, -1.941], [-0.122, -2.207, -1.762], [-0.86, -1.378, -0.921], [-0.889, 2.074, 0.402], [0.028, 2.593, 1.387], [0.608, 1.963, 3.267], [-0.582, -0.354, 2.744], [-2.099, 0.284, 0.61], [1.604, 0.698, 0.103], [2.911, -0.75, -1.407], [1.812, -2.622, -2.595], [-0.609, -3.023, -2.276], [-1.921, -1.552, -0.788], [-0.483, 2.292, -0.582], [-1.84, 2.593, 0.534]]}

Bonds of each atom but hydrogen, with their lengths:
C1: C2 1.331, O11 1.365, H12 1.078
C2: C1 1.331, C3 1.513, H13 1.077
C3: C2 1.513, C4 1.512, C10 1.543, H14 1.091
C4: C3 1.512, C5 1.397, C9 1.391
C5: C4 1.397, C6 1.387, H15 1.082
C6: C5 1.387, C7 1.393, H16 1.081
C7: C6 1.393, C8 1.388, H17 1.081
C8: C7 1.388, C9 1.393, H18 1.080
C9: C4 1.391, C8 1.393, H19 1.083
C10: C3 1.543, O11 1.442, H20 1.087, H21 1.091
O11: C1 1.365, C10 1.442

Double bond: C1=C2
Aromatic bonds: C4:C5, C4:C9, C5:C6, C6:C7, C7:C8, C8:C9

SMILES: C1=C[C@H](c2ccccc2)CO1

{"atoms": ["C", "O", "C", "C", "C", "C", "C", "C", "C", "O", "C", "O", "H", "H", "H", "H", "H", "H", "H", "H", "H", "H", "H", "H", "H", "H", "H", "H"],
 "positions": [[2.854, -1.607, -2.001], [1.629, -1.045, -1.588], [1.646, 0.362, -1.693], [0.353, 0.889, -1.116], [-0.939, 0.341, -1.722], [-1.944, 0.426, -0.57], [-1.141, 0.005, 0.664], [-1.776, 0.378, 2.001], [-1.17, -0.284, 3.233], [0.021, 0.318, 3.687], [0.24, 0.566, 0.371], [1.134, 0.747, 1.167], [3.679, -1.248, -1.38], [2.769, -2.685, -1.898], [3.066, -1.361, -3.045], [1.753, 0.663, -2.742], [2.49, 0.772, -1.127], [0.367, 1.983, -1.183], [-1.256, 0.893, -2.605], [-0.787, -0.701, -2.004], [-2.823, -0.197, -0.723], [-2.286, 1.457, -0.442], [-1.003, -1.084, 0.62], [-2.827, 0.084, 1.946], [-1.754, 1.462, 2.136], [-1.02, -1.353, 3.03], [-1.876, -0.209, 4.058], [0.602, 0.432, 2.923]]}

Bonds of each atom but hydrogen, with their lengths:
C1: O2 1.410, H13 1.093, H14 1.086, H15 1.093
O2: C1 1.410, C3 1.411
C3: O2 1.411, C4 1.511, H16 1.097, H17 1.096
C4: C3 1.511, C5 1.529, C11 1.526, H18 1.096
C5: C4 1.529, C6 1.531, H19 1.089, H20 1.090
C6: C5 1.531, C7 1.531, H21 1.088, H22 1.094
C7: C6 1.531, C8 1.526, C11 1.519, H23 1.099
C8: C7 1.526, C9 1.524, H24 1.093, H25 1.093
C9: C8 1.524, O10 1.410, H26 1.098, H27 1.088
O10: C9 1.410, H28 0.967
C11: C4 1.526, C7 1.519, O12 1.211
O12: C11 1.211

Double bond: C11=O12

SMILES: COC[C@H]1CC[C@H](CCO)C1=O

{"atoms": ["C", "C", "C", "C", "S", "S", "C", "C", "N", "H", "H", "H", "H", "H", "H", "H"],
 "positions": [[2.595, 2.678, -0.373], [1.661, 2.017, -0.753], [0.554, 1.171, -1.192], [0.757, -0.27, -0.733], [-0.566, -1.378, -1.297], [-2.211, -0.695, -0.324], [-2.216, -1.7, 1.196], [-1.07, -1.423, 2.051], [-0.142, -1.194, 2.702], [3.411, 3.269, -0.039], [0.469, 1.203, -2.278], [-0.381, 1.55, -0.78], [0.853, -0.334, 0.348], [1.658, -0.693, -1.181], [-2.234, -2.755, 0.933], [-3.138, -1.447, 1.719]]}

Bonds of each atom but hydrogen, with their lengths:
C1: C2 1.206, H10 1.061
C2: C1 1.206, C3 1.461
C3: C2 1.461, C4 1.526, H11 1.090, H12 1.090
C4: C3 1.526, S5 1.816, H13 1.087, H14 1.092
S5: C4 1.816, S6 2.030
S6: S5 2.030, C7 1.822
C7: S6 1.822, C8 1.456, H15 1.087, H16 1.090
C8: C7 1.456, N9 1.156
N9: C8 1.156

Triple bonds: C1#C2, C8#N9

SMILES: C#CCCSSCC#N

{"atoms": ["O", "C", "C", "C", "Cl", "N", "C", "C", "C", "C", "N", "C", "C", "H", "H", "H", "H", "H", "H", "H", "H", "H"],
 "positions": [[-0.781, -2.09, 2.388], [-0.186, -2.031, 1.341], [0.851, -3.043, 0.914], [2.048, -2.413, 0.236], [2.861, -1.26, 1.338], [-0.463, -1.053, 0.359], [-0.385, 0.163, 0.729], [-0.696, 1.273, -0.18], [-1.142, 1.057, -1.482], [-1.419, 2.157, -2.277], [-1.281, 3.426, -1.869], [-0.853, 3.62, -0.622], [-0.55, 2.585, 0.257], [1.145, -3.611, 1.793], [0.373, -3.722, 0.203], [2.788, -3.159, -0.035], [1.758, -1.848, -0.644], [-0.077, 0.426, 1.743], [-1.269, 0.05, -1.853], [-1.77, 2.024, -3.291], [-0.746, 4.651, -0.309], [-0.206, 2.8, 1.26]]}

Bonds of each atom but hydrogen, with their lengths:
O1: C2 1.206
C2: O1 1.206, C3 1.511, N6 1.413
C3: C2 1.511, C4 1.513, H14 1.087, H15 1.093
C4: C3 1.513, Cl5 1.790, H16 1.085, H17 1.085
Cl5: C4 1.790
N6: C2 1.413, C7 1.273
C7: N6 1.273, C8 1.468, H18 1.092
C8: C7 1.468, C9 1.393, C13 1.391
C9: C8 1.393, C10 1.385, H19 1.081
C10: C9 1.385, N11 1.340, H20 1.081
N11: C10 1.340, C12 1.333
C12: N11 1.333, C13 1.391, H21 1.083
C13: C8 1.391, C12 1.391, H22 1.082

Double bonds: O1=C2, N6=C7
Aromatic bonds: C8:C9, C8:C13, C9:C10, C10:N11, N11:C12, C12:C13

SMILES: O=C(CCCl)/N=C/c1ccncc1

{"atoms": ["C", "O", "C", "C", "C", "C", "C", "C", "C", "C", "C", "C", "O", "H", "H", "H", "H", "H", "H", "H", "H", "H", "H", "H", "H"],
 "positions": [[3.368, -2.66, 0.749], [4.131, -1.636, 1.361], [3.543, -0.425, 1.434], [2.32, -0.076, 0.998], [1.848, 1.282, 1.162], [0.647, 1.765, 0.772], [-0.392, 1.009, 0.114], [-1.568, 1.554, -0.258], [-2.629, 0.844, -0.919], [-3.86, 1.246, -1.351], [-4.479, 0.102, -1.943], [-3.581, -0.907, -1.826], [-2.45, -0.478, -1.206], [3.98, -3.553, 0.78], [2.439, -2.828, 1.296], [3.138, -2.403, -0.286], [4.198, 0.292, 1.91], [1.678, -0.803, 0.525], [2.534, 1.968, 1.645], [0.434, 2.811, 0.962], [-0.224, -0.039, -0.095], [-1.765, 2.601, -0.062], [-4.266, 2.238, -1.256], [-5.453, 0.038, -2.392], [-3.592, -1.941, -2.118]]}

Bonds of each atom but hydrogen, with their lengths:
C1: O2 1.416, H14 1.083, H15 1.091, H16 1.091
O2: C1 1.416, C3 1.348
C3: O2 1.348, C4 1.344, H17 1.082
C4: C3 1.344, C5 1.447, H18 1.079
C5: C4 1.447, C6 1.352, H19 1.084
C6: C5 1.352, C7 1.444, H20 1.084
C7: C6 1.444, C8 1.348, H21 1.082
C8: C7 1.348, C9 1.438, H22 1.083
C9: C8 1.438, C10 1.365, O13 1.365
C10: C9 1.365, C11 1.429, H23 1.076
C11: C10 1.429, C12 1.356, H24 1.074
C12: C11 1.356, O13 1.359, H25 1.074
O13: C9 1.365, C12 1.359

Double bonds: C3=C4, C5=C6, C7=C8
Aromatic bonds: C9:C10, C9:O13, C10:C11, C11:C12, C12:O13

SMILES: CO/C=C/C=C\C=C\c1ccco1

{"atoms": ["C", "C", "C", "C", "C", "O", "O", "C", "O", "C", "C", "C", "C", "H", "H", "H", "H", "H", "H", "H", "H", "H", "H", "H", "H", "H", "H"],
 "positions": [[1.611, 0.121, -1.968], [1.787, -0.62, -0.873], [2.695, -0.225, 0.249], [1.05, -1.928, -0.697], [-0.099, -1.738, 0.259], [-0.051, -1.848, 1.452], [-1.235, -1.424, -0.426], [-2.369, -0.97, 0.259], [-3.422, -1.444, -0.032], [-2.153, 0.171, 1.223], [-1.197, 1.215, 0.713], [-0.108, 1.542, 1.41], [-1.555, 1.864, -0.589], [2.129, 1.062, -2.092], [0.952, -0.199, -2.763], [3.51, -0.945, 0.349], [2.157, -0.221, 1.198], [3.122, 0.762, 0.083], [0.663, -2.277, -1.651], [1.711, -2.68, -0.269], [-3.143, 0.595, 1.392], [-1.792, -0.252, 2.159], [0.127, 1.053, 2.344], [0.572, 2.305, 1.054], [-0.827, 2.627, -0.859], [-1.591, 1.127, -1.393], [-2.542, 2.326, -0.531]]}

Bonds of each atom but hydrogen, with their lengths:
C1: C2 1.334, H14 1.081, H15 1.081
C2: C1 1.334, C3 1.496, C4 1.512
C3: C2 1.496, H16 1.092, H17 1.091, H18 1.088
C4: C2 1.512, C5 1.507, H19 1.087, H20 1.089
C5: C4 1.507, O6 1.199, O7 1.363
O6: C5 1.199
O7: C5 1.363, C8 1.400
C8: O7 1.400, O9 1.191, C10 1.509
O9: C8 1.191
C10: C8 1.509, C11 1.505, H21 1.090, H22 1.089
C11: C10 1.505, C12 1.334, C13 1.498
C12: C11 1.334, H23 1.080, H24 1.082
C13: C11 1.498, H25 1.089, H26 1.091, H27 1.091

Double bonds: C1=C2, C5=O6, C8=O9, C11=C12

SMILES: C=C(C)CC(=O)OC(=O)CC(=C)C